**Reaction enthalpies from bond strengths (computed, isolated molecules, 298.15 K, bond dissociation enthalpies in kcal/mol, ±0.5 kcal/mol)**

CC(=O)N=CC1CO1 + [H][H] → N=CC1CO1 + CC=O; broken N-C in CC(=O)N=CC1CO1 77.5, H-H in [H][H] 104.1; formed N-H in N=CC1CO1 91.4, C-H in CC=O 89.1; ΔH 181.6 - 180.5 = 1.1 kcal/mol

CC(=O)N=CCC#N + [H][H] → CC=NC(C)=O + C#N; broken C-C in CC(=O)N=CCC#N 106.2, H-H in [H][H] 104.1; formed C-H in CC=NC(C)=O 90.8, C-H in C#N 126.3; ΔH 210.3 - 217.1 = -6.8 kcal/mol